Conformers of C1CC[C@]23CSCS[C@H]2CC[C@@H]3C1 (computed, gas phase, atoms numbered as in the SMILES, hydrogens last, ±0.4 kJ/mol)

| conformer | shape | relative energy (kJ/mol) |
| --- | --- | --- |
| 1 | differs in other angles | 0.0 |
| 2 | differs in other angles | 4.8 |
| 3 | differs in other angles | 7.1 |
| 4 | differs in other angles | 8.4 |
| 5 | differs in other angles | 11.5 |